Distorted molecules: computed positions (Å) and forces (kcal/mol/Å, ±0.2); atoms in the order of the SMILES, hydrogens last

CC(C)(C)[C@@H](Cl)CF

Energy above the relaxed shape: 41.3 kcal/mol

{"atoms": ["C", "C", "C", "C", "C", "Cl", "C", "F", "H", "H", "H", "H", "H", "H", "H", "H", "H", "H", "H", "H"],
 "positions": [[0.933, -0.455, -1.243], [0.292, -0.081, 0.432], [1.557, 0.273, 1.06], [-0.24, -1.404, 0.743], [-0.647, 0.984, 0.134], [0.055, 2.519, -0.497], [-1.895, 0.772, -0.706], [-2.707, -0.194, -0.127], [1.683, -1.243, -1.173], [0.146, -0.812, -1.907], [1.399, 0.418, -1.696], [1.199, 0.507, 2.064], [2.272, -0.546, 1.139], [2.078, 1.146, 0.67], [-1.01, -1.816, 0.095], [0.533, -2.16, 0.881], [-0.691, -1.201, 1.715], [-0.95, 1.205, 1.157], [-1.647, 0.45, -1.715], [-2.467, 1.696, -0.75]],
 "forces": [[-12.1, 7.7, 30.5], [83.8, -51.8, -213.0], [7.3, 16.6, 54.3], [-25.6, -15.3, 48.7], [-33.9, 35.0, 39.9], [2.5, -7.0, 2.0], [2.2, -6.9, -1.0], [0.2, 0.7, -0.2], [-1.3, 0.1, 7.0], [-3.3, 0.5, 3.5], [-1.4, 2.2, 4.1], [19.6, 7.7, 18.2], [-7.2, -1.8, -3.0], [-7.6, -1.6, -3.4], [2.4, 8.6, -2.3], [2.0, 6.6, -1.4], [-11.1, -21.6, 11.7], [-18.9, 20.8, 2.9], [0.4, -0.3, 0.5], [2.1, -0.2, 1.2]]}

COCC[C@@H](CO)OC(C)=O

Energy above the relaxed shape: 48.8 kcal/mol

{"atoms": ["C", "O", "C", "C", "C", "C", "O", "O", "C", "C", "O", "H", "H", "H", "H", "H", "H", "H", "H", "H", "H", "H", "H", "H", "H"],
 "positions": [[2.683, -0.986, -2.481], [1.687, -1.091, -1.505], [1.742, 0.013, -0.629], [0.66, -0.154, 0.46], [-0.647, 0.126, 0.084], [-1.28, -0.911, -0.878], [-0.966, -0.891, -2.139], [-1.542, 0.151, 1.199], [-1.527, 1.3, 1.885], [-2.391, 1.238, 3.24], [-0.81, 2.268, 1.675], [3.729, -0.986, -2.086], [2.567, -1.875, -3.218], [2.538, -0.039, -3.091], [1.55, 0.938, -1.189], [2.757, 0.081, -0.154], [0.717, -1.228, 0.881], [1.007, 0.576, 1.291], [-0.784, 1.16, -0.503], [-1.262, -1.88, -0.347], [-2.406, -0.651, -0.899], [-0.043, -1.13, -2.135], [-3.433, 1.009, 2.877], [-2.48, 2.204, 3.686], [-2.089, 0.569, 3.804]],
 "forces": [[8.9, -11.9, -57.2], [8.0, -4.2, 2.3], [-5.0, 1.3, 22.0], [126.4, -17.2, 69.2], [-106.2, 60.5, -95.0], [-113.7, 14.6, 105.2], [43.1, -2.2, -80.1], [-2.3, 11.3, 9.3], [11.4, 29.2, 72.2], [-88.3, 123.8, -193.1], [-20.8, -27.6, -13.1], [-20.1, -1.0, 0.3], [4.6, 33.6, 31.7], [4.9, -21.1, 14.7], [3.2, -0.6, 1.0], [-18.6, -2.7, -9.1], [2.2, 35.9, -11.7], [-14.8, -28.4, -25.7], [14.6, -44.9, 31.8], [9.3, -3.5, -8.6], [33.0, -6.6, 14.4], [20.6, -3.8, -19.4], [20.2, -3.0, 13.0], [12.0, 12.8, 4.4], [67.2, -144.2, 121.5]]}

Cl/N=C/C=C/[C@@H]1CO1

Energy above the relaxed shape: 29.2 kcal/mol

{"atoms": ["Cl", "N", "C", "C", "C", "C", "C", "O", "H", "H", "H", "H", "H", "H"],
 "positions": [[0.106, -3.903, 2.652], [-0.039, -2.338, 2.491], [0.244, -1.879, 1.229], [0.04, -0.454, 1.012], [0.284, 0.086, -0.293], [0.128, 1.446, -0.635], [-0.386, 1.88, -1.855], [0.998, 1.941, -1.52], [0.321, -2.539, 0.437], [-0.049, 0.178, 1.871], [0.449, -0.643, -1.094], [-0.018, 2.191, 0.193], [-0.881, 2.872, -2.007], [-0.712, 1.15, -2.589]],
 "forces": [[5.8, -89.6, 11.4], [20.6, 111.0, -85.6], [-55.3, 24.7, 111.9], [44.3, 10.7, -83.0], [-28.3, -90.2, 86.6], [-24.4, 40.6, 119.6], [-39.0, 38.6, -70.5], [48.0, 21.0, -70.2], [14.9, -30.4, -35.8], [-8.2, 5.8, 6.2], [2.6, 8.5, 3.0], [-2.7, -26.9, -5.0], [11.5, -22.3, 12.7], [10.1, -1.5, -1.4]]}

C/N=C\CCC(C)=O

Energy above the relaxed shape: 4.3 kcal/mol

{"atoms": ["C", "N", "C", "C", "C", "C", "C", "O", "H", "H", "H", "H", "H", "H", "H", "H", "H", "H", "H"],
 "positions": [[1.774, -0.326, 2.112], [2.247, 0.27, 0.861], [1.743, -0.093, -0.261], [0.636, -1.078, -0.5], [-0.738, -0.498, -0.223], [-1.108, 0.601, -1.275], [-2.335, 1.391, -1.011], [-0.435, 0.735, -2.268], [1.049, -1.131, 1.985], [1.348, 0.494, 2.698], [2.649, -0.698, 2.662], [2.149, 0.43, -1.162], [0.687, -1.471, -1.528], [0.782, -1.969, 0.171], [-1.53, -1.261, -0.254], [-0.824, -0.031, 0.743], [-2.612, 1.928, -1.874], [-2.154, 2.035, -0.203], [-3.198, 0.737, -0.711]],
 "forces": [[8.2, 6.3, -6.5], [-4.0, -7.6, -9.4], [14.3, 19.6, -3.8], [3.4, -34.2, 12.9], [-12.9, 17.6, -27.4], [8.9, -36.5, 11.0], [-26.3, -38.7, 2.7], [1.6, 6.1, -3.6], [-1.0, 0.8, 3.8], [-1.4, -5.6, 0.7], [-6.6, 1.9, -3.8], [-8.1, -11.2, 17.7], [-1.3, 8.0, 8.0], [-2.5, 17.8, -13.6], [4.7, 2.8, -2.4], [3.9, 2.5, 13.4], [-5.5, 16.8, -21.0], [4.5, 23.8, 26.0], [19.9, 9.8, -5.0]]}

CSC#CCc1ccncc1

Energy above the relaxed shape: 9.5 kcal/mol

{"atoms": ["C", "S", "C", "C", "C", "C", "C", "C", "N", "C", "C", "H", "H", "H", "H", "H", "H", "H", "H", "H"],
 "positions": [[-1.183, 2.943, 2.299], [-0.867, 3.762, 0.723], [-0.688, 2.345, -0.276], [-0.516, 1.407, -0.99], [-0.332, 0.201, -1.837], [0.222, -0.914, -1.07], [-0.506, -1.859, -0.427], [0.091, -2.834, 0.349], [1.409, -2.982, 0.455], [2.132, -2.056, -0.146], [1.635, -1.061, -0.917], [-0.35, 2.333, 2.555], [-2.029, 2.375, 2.191], [-1.35, 3.752, 3.001], [0.332, 0.495, -2.668], [-1.343, -0.073, -2.256], [-1.611, -1.815, -0.477], [-0.523, -3.584, 0.841], [3.231, -2.201, 0.038], [2.304, -0.322, -1.392]],
 "forces": [[28.2, 36.3, -6.9], [5.1, -23.3, -23.3], [-7.2, 63.0, 44.5], [6.4, -47.6, -31.3], [-34.6, 33.3, -20.8], [68.4, -14.3, 6.9], [-57.3, -1.6, 9.6], [4.1, -21.1, -2.6], [-23.4, -8.6, 18.5], [59.2, -21.1, 11.9], [-20.8, 47.1, -26.6], [14.4, -7.0, 8.8], [-47.2, -31.0, -1.4], [2.0, -1.4, 5.0], [-7.3, -7.4, 5.4], [24.2, 4.9, 5.7], [16.7, -2.7, 1.2], [2.1, 3.2, 0.0], [-24.7, 11.2, -11.9], [-8.3, -12.0, 7.2]]}

CC(=O)OCC=[N+]=[N-]

Energy above the relaxed shape: 5.1 kcal/mol

{"atoms": ["C", "C", "O", "O", "C", "C", "N", "N", "H", "H", "H", "H", "H", "H"],
 "positions": [[1.276, -1.972, 0.594], [0.758, -0.716, -0.081], [1.356, 0.223, -0.488], [-0.585, -0.808, -0.161], [-1.22, 0.388, -0.767], [-1.268, 1.58, 0.185], [-0.328, 2.495, 0.093], [0.472, 3.284, 0.036], [1.011, -1.956, 1.653], [0.865, -2.831, 0.148], [2.39, -1.944, 0.524], [-2.203, 0.051, -1.005], [-0.64, 0.657, -1.677], [-2.004, 1.657, 0.9]],
 "forces": [[43.5, 40.2, 10.0], [-30.3, -36.5, 15.8], [28.2, 21.7, -7.8], [-14.0, 18.1, -9.6], [35.0, 18.3, 13.6], [36.3, -26.0, -56.2], [-28.7, -23.6, 10.4], [13.9, 13.6, -3.3], [-2.3, 1.1, -3.6], [-9.8, -23.1, -12.8], [-21.4, -6.1, 0.3], [-12.7, -3.3, -3.2], [-12.1, -6.2, 13.5], [-25.7, 11.8, 32.8]]}